Effects of one substituent, calculated (gas phase, 298.15 K, machine-learned potential, ±0.02 eV)

Bond dissociation enthalpy

substituent    molecule                product                          bond dissociation enthalpy (eV)
acetoxy        CC(=O)ON1CCCCC1=O       CC(=O)ON1CC[CH]CC1=O + [H]       4.319
dimethylamino  CN(C)N1CCCCC1=O         CN(C)N1CC[CH]CC1=O + [H]         4.302
ethynyl        C#CN1CCCCC1=O           C#CN1CC[CH]CC1=O + [H]           4.279
methyl         CN1CCCCC1=O             CN1CC[CH]CC1=O + [H]             4.292
nitro          O=C1CCCCN1[N+](=O)[O-]  O=C1C[CH]CCN1[N+](=O)[O-] + [H]  4.318
isopropyl      CC(C)N1CCCCC1=O         CC(C)N1CC[CH]CC1=O + [H]         4.245
hydroxy        O=C1CCCCN1O             O=C1C[CH]CCN1O + [H]             4.306
methoxy        CON1CCCCC1=O            CON1CC[CH]CC1=O + [H]            4.304

Deprotonation enthalpy

substituent    molecule                    product                         deprotonation enthalpy (eV)
methyl         CC(N)C(=O)OCC(=O)O          CC([NH-])C(=O)OCC(=O)O          16.642
ethynyl        C#CC(N)C(=O)OCC(=O)O        C#CC([NH-])C(=O)OCC(=O)O        16.364
benzyl         NC(Cc1ccccc1)C(=O)OCC(=O)O  [NH-]C(Cc1ccccc1)C(=O)OCC(=O)O  16.121
acetyl         CC(=O)C(N)C(=O)OCC(=O)O     CC(=O)C([NH-])C(=O)OCC(=O)O     16.335
cyano          N#CC(N)C(=O)OCC(=O)O        N#CC([NH-])C(=O)OCC(=O)O        15.670
hydroxymethyl  NC(CO)C(=O)OCC(=O)O         [NH-]C(CO)C(=O)OCC(=O)O         15.838
carbamoyl      NC(=O)C(N)C(=O)OCC(=O)O     [NH-]C(C(N)=O)C(=O)OCC(=O)O     15.699
acetamido      CC(=O)NC(N)C(=O)OCC(=O)O    CC(=O)NC([NH-])C(=O)OCC(=O)O    15.670